**Effects of one substituent (calculated, isolated molecules, 298.15 K, from a machine-learned potential, ±3 kJ/mol)**

Bond dissociation enthalpy:

substituent: molecule, product, bond dissociation enthalpy (kJ/mol)
4-chlorophenyl: C=CCCC(C(=O)O)c1ccc(Cl)cc1, [CH2]CC=C + O=C(O)[CH]c1ccc(Cl)cc1, 310
4-nitrophenyl: C=CCCC(C(=O)O)c1ccc([N+](=O)[O-])cc1, [CH2]CC=C + O=C(O)[CH]c1ccc([N+](=O)[O-])cc1, 314
H: C=CCCCC(=O)O, [CH2]CC=C + [CH2]C(=O)O, 363
4-(trifluoromethyl)phenyl: C=CCCC(C(=O)O)c1ccc(C(F)(F)F)cc1, [CH2]CC=C + O=C(O)[CH]c1ccc(C(F)(F)F)cc1, 314
silyl: C=CCCC([SiH3])C(=O)O, [CH2]CC=C + O=C(O)[CH][SiH3], 352
carboxymethyl: C=CCCC(CC(=O)O)C(=O)O, [CH2]CC=C + O=C(O)[CH]CC(=O)O, 350

substituent: molecule, product, bond dissociation enthalpy (kJ/mol)
4-chlorophenyl: O=C(Cc1ccc(Cl)cc1)OC(=O)CC(F)(F)F, O=C([CH]c1ccc(Cl)cc1)OC(=O)CC(F)(F)F + [H], 357
acetamido: CC(=O)NCC(=O)OC(=O)CC(F)(F)F, CC(=O)N[CH]C(=O)OC(=O)CC(F)(F)F + [H], 348
H: CC(=O)OC(=O)CC(F)(F)F, [CH2]C(=O)OC(=O)CC(F)(F)F + [H], 416
2-oxopropyl: CC(=O)CCC(=O)OC(=O)CC(F)(F)F, CC(=O)C[CH]C(=O)OC(=O)CC(F)(F)F + [H], 405
oxiranyl: O=C(CC1CO1)OC(=O)CC(F)(F)F, O=C([CH]C1CO1)OC(=O)CC(F)(F)F + [H], 387
carbamoyl: NC(=O)CC(=O)OC(=O)CC(F)(F)F, NC(=O)[CH]C(=O)OC(=O)CC(F)(F)F + [H], 395

Imine formation with methylamine with CN:

substituent: molecule, product, reaction enthalpy (kJ/mol)
hydroxy: COc1cccc(C(=O)CO)c1, CN=C(CO)c1cccc(OC)c1 + O, 1
cyclopropyl: COc1cccc(C(=O)CC2CC2)c1, CN=C(CC1CC1)c1cccc(OC)c1 + O, 4
methyl: CCC(=O)c1cccc(OC)c1, CCC(=NC)c1cccc(OC)c1 + O, 5
carboxy: COc1cccc(C(=O)CC(=O)O)c1, CN=C(CC(=O)O)c1cccc(OC)c1 + O, -6
phenyl: COc1cccc(C(=O)Cc2ccccc2)c1, CN=C(Cc1ccccc1)c1cccc(OC)c1 + O, 0
bromo: COc1cccc(C(=O)CBr)c1, CN=C(CBr)c1cccc(OC)c1 + O, -5
chloro: COc1cccc(C(=O)CCl)c1, CN=C(CCl)c1cccc(OC)c1 + O, -5
aminomethyl: COc1cccc(C(=O)CCN)c1, CN=C(CCN)c1cccc(OC)c1 + O, 11